Bonds broken and formed, computed (gas phase, 298.15 K, bond dissociation enthalpies in kJ/mol, ±3 kJ/mol)

CN(C)CC(=O)C1CCCN1 + N -> CN(C)CC(N)=O + C1CCNC1: ΔH -33.1 kJ/mol
  broken: C-C in CN(C)CC(=O)C1CCCN1 314.1, N-H in N 448.6
  formed: C-N in CN(C)CC(N)=O 417.1, C-H in C1CCNC1 378.7

CN(C)COc1cc(NOC(F)F)c(F)[nH]1 + ClCl -> Cl + CN(C)COc1cc(NOC(F)(F)Cl)c(F)[nH]1: ΔH -113.3 kJ/mol
  broken: H-C in CN(C)COc1cc(NOC(F)F)c(F)[nH]1 436.3, Cl-Cl in ClCl 242.0
  formed: H-Cl in Cl 431.1, C-Cl in CN(C)COc1cc(NOC(F)(F)Cl)c(F)[nH]1 360.5